Electron affinities of radicals (calculated, gas phase, 298.15 K, machine-learned potential, ±2 kJ/mol):

radical: anion | electron affinity (kJ/mol)
[NH]CCc1ccc(C(F)(F)F)cc1: [NH-]CCc1ccc(C(F)(F)F)cc1 | 118
[NH]c1cccc(C(=O)OCBr)c1: [NH-]c1cccc(C(=O)OCBr)c1 | 196
[CH2]C(=O)N1CCC(S(C)(=O)=O)C1: [CH2-]C(=O)N1CCC(S(C)(=O)=O)C1 | 201
CC(=O)N1CC[C](S(C)(=O)=O)C1: CC(=O)N1CC[C-](S(C)(=O)=O)C1 | 227
[CH2]S(=O)(=O)C1CCN(C(C)=O)C1: [CH2-]S(=O)(=O)C1CCN(C(C)=O)C1 | 253